Computed conformers (gas phase, atoms numbered as in the SMILES, hydrogens last, from a machine-learned potential, ±0.4 kJ/mol)

C[C@H](N)C(=O)NCO

conformer	shape	energy above the lowest (kJ/mol)
1	C1-C2-N3-H13 161°; C1-C2-C4-O5 -71°; C2-C4-N6-C7 -173°; C4-N6-C7-O8 62°; N6-C7-O8-H18 -66°; hydrogen bond O8-H···O5 2.28 Å	0.0
2	C1-C2-N3-H13 39°; C1-C2-C4-O5 -78°; C2-C4-N6-C7 179°; C4-N6-C7-O8 -64°; N6-C7-O8-H18 66°; hydrogen bond O8-H···O5 2.29 Å	0.5
3	C1-C2-N3-H13 -73°; C1-C2-C4-O5 89°; C2-C4-N6-C7 171°; C4-N6-C7-O8 -63°; N6-C7-O8-H18 68°	9.6
4	C1-C2-N3-H13 -55°; C1-C2-C4-O5 19°; C2-C4-N6-C7 -14°; C4-N6-C7-O8 -74°; N6-C7-O8-H18 65°; hydrogen bond O8-H···N3 1.99 Å	11.2

C[C@H](N)C(=O)NCP(C)C

conformer	shape	energy above the lowest (kJ/mol)
1	C1-C2-N3-H15 38°; C1-C2-C4-O5 -72°; C2-C4-N6-C7 -176°; C4-N6-C7-P8 99°; N6-C7-P8-C9 -51°; hydrogen bond N6-H···N3 2.14 Å	0.0
2	C1-C2-N3-H15 38°; C1-C2-C4-O5 -75°; C2-C4-N6-C7 -178°; C4-N6-C7-P8 -100°; N6-C7-P8-C9 50°; hydrogen bond N6-H···N3 2.15 Å	1.3
3	C1-C2-N3-H15 -39°; C1-C2-C4-O5 -42°; C2-C4-N6-C7 175°; C4-N6-C7-P8 -98°; N6-C7-P8-C9 48°; hydrogen bond N6-H···N3 2.12 Å	2.2
4	C1-C2-N3-H15 77°; C1-C2-C4-O5 -38°; C2-C4-N6-C7 180°; C4-N6-C7-P8 100°; N6-C7-P8-C9 -48°; hydrogen bond N6-H···N3 2.13 Å	2.4
5	C1-C2-N3-H15 40°; C1-C2-C4-O5 -75°; C2-C4-N6-C7 -179°; C4-N6-C7-P8 -104°; N6-C7-P8-C9 174°	3.4